# Computed enthalpies of isomers (isolated molecules, 298.15 K)

## C16H16F3N3O (±0.3 kcal/mol)

isomer: ΔH relative to the lowest isomer listed (kcal/mol)
C[C@H](C[C@@H](F)c1cc(C(F)F)ncn1)c1ccc(/C=N/O)cc1: 0.0
C[C@H](C[C@@H](F)c1cc(C(F)F)ncn1)c1ccc(/C=N\O)cc1: 2.0
C[C@H](C[C@H](F)c1cc(C(F)F)ncn1)c1ccc(/C=N/O)cc1: 2.5
C[C@H](C[C@H](F)c1cc(C(F)F)ncn1)c1ccc(/C=N\O)cc1: 4.5

## C9H16FN (±0.2 kcal/mol)

F[C@]12CCCC[C@H]1CNCC2: 2.0
F[C@]12CCCC[C@@H]1CNCC2: 0.0

## C11H11N3O (±0.2 kcal/mol)

C=Cn1cc2ncnc(/C=C\CO)c2c1: 0.0
C=Cn1cc2ncnc(/C=C/CO)c2c1: 0.8

## C11H14N4O2 (±0.7 kcal/mol)

COc1cc2cnc(OCNN)cc2cc1N: 0.0
COc1cnc([C@H](C)c2c[nH]cn2)c(NO)c1: 18.6
NN(/C=N/O)[C@]1(/C=N/O)CCc2ccccc21: 67.7

## C7H8O3S2 (±0.5 kcal/mol)

COS(=O)(=O)c1cccc(S)c1: 8.3
CS(=O)(=O)CC(=O)c1cccs1: 8.4
CS(=O)(=O)C(=S)Cc1ccco1: 37.8
CS(=O)(=O)c1cccc(S)c1O: 0.0

## C9H11FNOP (±0.6 kcal/mol)

CC(=O)NC[P@H]c1ccc(F)cc1: 0.0
CP(C)c1cnc(F)cc1CC=O: 7.8

## C12H13NO (±0.2 kcal/mol)

C#CC[C@H](C=C)N/C=C/c1ccco1: 1.4
C#CC[C@H](C=C)N/C=C\c1ccco1: 0.0

## C14H14FN (±0.3 kcal/mol)

C=C[C@H](N/C=C/C#CC)c1ccc(F)cc1: 1.9
C=C[C@H](N/C=C\C#CC)c1ccc(F)cc1: 0.0